Enthalpies of homolysis, computed (gas phase, 298.15 K, ±0.5 kcal/mol):

CSC(C)=C=O:

bond	radicals formed	enthalpy of homolysis (kcal/mol)
C-S	methyl radical ([CH3]) + CC([S])=C=O	58.8
C-S	C[S] + C[C]=C=O	74.4
C-C	CS[C]=C=O + methyl radical ([CH3])	77.0
C-H	[CH2]SC(C)=C=O + hydrogen atom ([H])	95.0
C-H	[CH2]C(=C=O)SC + hydrogen atom ([H])	91.1

CSCC=C=O:

bond	radicals formed	enthalpy of homolysis (kcal/mol)
C-S	methyl radical ([CH3]) + O=C=CC[S]	75.2
C-S	C[S] + [CH2]C=C=O	62.0
C-C	[CH2]SC + [CH]=C=O	84.8
C-H	[CH2]SCC=C=O + hydrogen atom ([H])	94.3
C-H	CS[CH]C=C=O + hydrogen atom ([H])	86.8
C-H	CSC[C]=C=O + hydrogen atom ([H])	101.9

C[Si](C)(C)CC(Br)=C=O:

bond	radicals formed	enthalpy of homolysis (kcal/mol)
C-Si	methyl radical ([CH3]) + C[Si](C)CC(Br)=C=O	92.7
C-Si	C[Si](C)C + [CH2]C(Br)=C=O	80.0
C-C	[CH2][Si](C)(C)C + O=C=[C]Br	89.2
C-Br	C[Si](C)(C)C[C]=C=O + bromine atom ([Br])	60.2
C-H	[CH2][Si](C)(C)CC(Br)=C=O + hydrogen atom ([H])	101.3
C-H	C[Si](C)(C)[CH]C(Br)=C=O + hydrogen atom ([H])	85.6

C[Si](C)(C)CC=C=O:

bond	radicals formed	enthalpy of homolysis (kcal/mol)
C-Si	methyl radical ([CH3]) + C[Si](C)CC=C=O	92.7
C-Si	C[Si](C)C + [CH2]C=C=O	79.2
C-C	[CH2][Si](C)(C)C + [CH]=C=O	89.7
C-H	[CH2][Si](C)(C)CC=C=O + hydrogen atom ([H])	101.1
C-H	C[Si](C)(C)[CH]C=C=O + hydrogen atom ([H])	85.9
C-H	C[Si](C)(C)C[C]=C=O + hydrogen atom ([H])	95.9

Cc1ccc(C(=C=O)CC2CC2)cc1:

bond	radicals formed	enthalpy of homolysis (kcal/mol)
C-C	methyl radical ([CH3]) + O=C=C(CC1CC1)c1cc[c]cc1	103.6
C-C	Cc1cc[c]cc1 + O=C=[C]CC1CC1	106.2
C-C	Cc1ccc([C]=C=O)cc1 + [CH2]C1CC1	81.1
C-C	[CH2]C(=C=O)c1ccc(C)cc1 + [CH]1CC1	88.7
C-H	[CH2]c1ccc(C(=C=O)CC2CC2)cc1 + hydrogen atom ([H])	88.8
C-H	Cc1[c]cc(C(=C=O)CC2CC2)cc1 + hydrogen atom ([H])	112.4
C-H	Cc1c[c]c(C(=C=O)CC2CC2)cc1 + hydrogen atom ([H])	112.2
C-H	Cc1ccc(C(=C=O)[CH]C2CC2)cc1 + hydrogen atom ([H])	88.6
C-H	Cc1ccc(C(=C=O)C[C]2CC2)cc1 + hydrogen atom ([H])	106.6
C-H	Cc1ccc(C(=C=O)CC2[CH]C2)cc1 + hydrogen atom ([H])	108.9

Cc1ccc(C(=C=O)CS(C)=O)cc1:

bond	radicals formed	enthalpy of homolysis (kcal/mol)
C-C	methyl radical ([CH3]) + CS(=O)CC(=C=O)c1cc[c]cc1	103.8
C-C	Cc1cc[c]cc1 + CS(=O)C[C]=C=O	105.5
C-C	Cc1ccc([C]=C=O)cc1 + [CH2]S(C)=O	83.6
C-S	[CH2]C(=C=O)c1ccc(C)cc1 + C[S]=O	43.9
C-S	Cc1ccc(C(=C=O)C[S]=O)cc1 + methyl radical ([CH3])	55.1
C-H	[CH2]c1ccc(C(=C=O)CS(C)=O)cc1 + hydrogen atom ([H])	88.8
C-H	Cc1[c]cc(C(=C=O)CS(C)=O)cc1 + hydrogen atom ([H])	112.4
C-H	Cc1c[c]c(C(=C=O)CS(C)=O)cc1 + hydrogen atom ([H])	111.0
C-H	Cc1ccc(C(=C=O)[CH]S(C)=O)cc1 + hydrogen atom ([H])	91.4
C-H	[CH2]S(=O)CC(=C=O)c1ccc(C)cc1 + hydrogen atom ([H])	101.3

Cc1ccc(CC(=C=O)CC(=O)O)cc1:

bond	radicals formed	enthalpy of homolysis (kcal/mol)
C-C	methyl radical ([CH3]) + O=C=C(CC(=O)O)Cc1cc[c]cc1	103.5
C-C	Cc1cc[c]cc1 + [CH2]C(=C=O)CC(=O)O	93.9
C-C	[CH2]c1ccc(C)cc1 + O=C=[C]CC(=O)O	79.3
C-C	Cc1ccc(C[C]=C=O)cc1 + [CH2]C(=O)O	86.6
C-C	[CH2]C(=C=O)Cc1ccc(C)cc1 + O=[C]O	81.7
C-O	Cc1ccc(CC(=C=O)C[C]=O)cc1 + hydroxyl radical ([OH])	108.7
C-H	[CH2]c1ccc(CC(=C=O)CC(=O)O)cc1 + hydrogen atom ([H])	89.4
C-H	Cc1[c]cc(CC(=C=O)CC(=O)O)cc1 + hydrogen atom ([H])	112.4
C-H	Cc1c[c]c(CC(=C=O)CC(=O)O)cc1 + hydrogen atom ([H])	112.7
C-H	Cc1ccc([CH]C(=C=O)CC(=O)O)cc1 + hydrogen atom ([H])	83.0
C-H	Cc1ccc(CC(=C=O)[CH]C(=O)O)cc1 + hydrogen atom ([H])	82.8
O-H	Cc1ccc(CC(=C=O)CC([O])=O)cc1 + hydrogen atom ([H])	109.3

N#CCC(F)=C=O:

bond	radicals formed	enthalpy of homolysis (kcal/mol)
C-C	[C]#N + [CH2]C(F)=C=O	93.6
C-C	[CH2]C#N + O=C=[C]F	82.1
C-F	N#CC[C]=C=O + fluorine atom ([F])	100.8
C-H	N#C[CH]C(F)=C=O + hydrogen atom ([H])	80.3